Calculated positions (nm) and forces (kJ/mol/nm, ±9), a distorted molecule. Atoms in the order of the SMILES, hydrogens last

N#C[C@@H]1C[C@@H]1/C=C\c1ccccc1:

Energy above the relaxed shape: 189.0 kJ/mol

atom x y z Fx Fy Fz
N1 0.3575 -0.1356 0.2176 3238 -2196 12188
C2 0.3291 -0.1169 0.1162 -3206 2345 -14327
C3 0.2953 -0.0932 -0.0294 -2026 -1104 4066
C4 0.1928 0.0059 -0.0551 -905 3750 -1004
C5 0.1466 -0.1299 -0.0680 294 -740 -1043
C6 0.0514 -0.1891 0.0264 2734 -2051 1105
C7 -0.0544 -0.1355 0.0805 -1104 -709 750
C8 -0.1119 -0.0153 0.0385 -2906 4666 -2442
C9 -0.1844 0.0675 0.1320 -163 1122 -5029
C10 -0.2573 0.1840 0.0901 1581 -1254 9
C11 -0.2478 0.2242 -0.0420 -1114 1886 -216
C12 -0.1845 0.1517 -0.1407 1144 -2862 3811
C13 -0.1185 0.0317 -0.1043 -616 582 3241
H14 0.3630 -0.1132 -0.1024 1996 -547 -1400
H15 0.2023 0.0719 -0.1429 108 -682 188
H16 0.1516 0.0691 0.0229 218 -468 363
H17 0.1407 -0.1684 -0.1700 100 40 239
H18 0.0906 -0.2782 0.0791 -393 153 -620
H19 -0.1098 -0.1884 0.1582 399 38 -8
H20 -0.1955 0.0338 0.2245 -233 -1198 3856
H21 -0.3119 0.2468 0.1589 29 -211 196
H22 -0.2953 0.3214 -0.0701 312 -945 216
H23 -0.1791 0.1794 -0.2367 -61 1152 -3226
H24 -0.0728 -0.0266 -0.1781 577 -766 -911

Bond to hydrogen, length, relaxed length, force on H away from its neighbour:
C3–H14 0.1015 0.1078 2445
C4–H15 0.1103 0.1079 -549
C4–H16 0.1085 0.1078 -94
C5–H17 0.1092 0.1083 -243
C6–H18 0.1107 0.1085 -558
C7–H19 0.1091 0.1084 -227
C9–H20 0.0991 0.1081 4034
C10–H21 0.1080 0.1081 -12
C11–H22 0.1118 0.1082 -1009
C12–H23 0.1001 0.1080 3411
C13–H24 0.1046 0.1080 1322